# Tautomers (computed, gas phase, 298.15 K, machine-learned potential, ±2 kJ/mol)

tautomer A: tautomer B, ΔH (A to B) (kJ/mol), ΔG (A to B) (kJ/mol)
OC=C1N=c2ccccc2=N1: O=Cc1nc2ccccc2[nH]1, -100.8, -101.6
O=CC1N=c2ccccc2=N1: O=Cc1nc2ccccc2[nH]1, -150.4, -147.6
O=[N+]([O-])c1ccc2[nH]c(-c3ccccc3)nc2c1: O=[N+]([O-])c1ccc2nc(-c3ccccc3)[nH]c2c1, -0.6, -0.6
O=[N+]([O-])c1ccc2[nH]c(C(F)(F)F)nc2c1: O=[N+]([O-])c1ccc2nc(C(F)(F)F)[nH]c2c1, -0.1, 0.0